# Computed conformers (isolated molecules, atoms numbered as in the SMILES, hydrogens last, ±0.1 kcal/mol)

## CO[C@]1(C(=O)O)[C@H](C#N)C[C@@H](N)[C@@]1(F)Br

conformer	shape	relative energy (kcal/mol)
1	C1-O2-C3-C4 33°; O2-C3-C4-O5 -121°; C3-C4-O6-H19 179°; C10-C11-N12-H24 -174°	0.00
2	C1-O2-C3-C4 -40°; O2-C3-C4-O5 74°; C3-C4-O6-H19 177°; C10-C11-N12-H24 -174°	1.16
3	C1-O2-C3-C4 -40°; O2-C3-C4-O5 -101°; C3-C4-O6-H19 180°; C10-C11-N12-H24 66°	1.20
4	C1-O2-C3-C4 -154°; O2-C3-C4-O5 -167°; C3-C4-O6-H19 -2°; C10-C11-N12-H24 -177°; hydrogen bond O6-H···O2 1.81 Å; hydrogen bond N12-H···O5 2.12 Å	1.91
5	C1-O2-C3-C4 33°; O2-C3-C4-O5 -120°; C3-C4-O6-H19 179°; C10-C11-N12-H24 -77°	1.99

## NC(=O)N(N)[C@H]1CN([C@H](N)B(O)O)[C@@H](F)O1

conformer	shape	relative energy (kcal/mol)
1	H17-N1-C2-O3 168°; N1-C2-N4-N5 15°; C2-N4-N5-H19 111°; C2-N4-C6-C7 148°; C7-N8-C9-N10 45°; hydrogen bond O13-H···N8 2.20 Å	0.00
2	H17-N1-C2-O3 -164°; N1-C2-N4-N5 11°; C2-N4-N5-H19 -71°; C2-N4-C6-C7 155°; C7-N8-C9-N10 -60°; hydrogen bond O12-H···N10 2.13 Å	3.21
3	H17-N1-C2-O3 -13°; N1-C2-N4-N5 -14°; C2-N4-N5-H19 -56°; C2-N4-C6-C7 -56°; C7-N8-C9-N10 54°; hydrogen bond O13-H···N10 2.14 Å	8.42

## NC(=O)N(N)[C@H]1CN([C@@H](N)B(O)O)[C@@H](F)O1

conformer	shape	relative energy (kcal/mol)
1	H17-N1-C2-O3 166°; N1-C2-N4-N5 16°; C2-N4-N5-H19 -131°; C2-N4-C6-C7 148°; C7-N8-C9-N10 178°	0.00
2	H17-N1-C2-O3 151°; N1-C2-N4-N5 7°; C2-N4-N5-H19 68°; C2-N4-C6-C7 164°; C7-N8-C9-N10 -55°; hydrogen bond O13-H···N8 2.24 Å	3.05
3	H17-N1-C2-O3 15°; N1-C2-N4-N5 -14°; C2-N4-N5-H19 -42°; C2-N4-C6-C7 -58°; C7-N8-C9-N10 -62°	11.94

## C=Cc1snc(OC(C)=O)c1Oc1cnns1

conformer	shape	relative energy (kcal/mol)
1	C1-C2-C3-S4 -9°; N5-C6-O7-C8 118°; C6-O7-C8-C9 178°; C6-C11-O12-C13 121°; C11-O12-C13-C14 165°	0.00
2	C1-C2-C3-S4 13°; N5-C6-O7-C8 -117°; C6-O7-C8-C9 -178°; C6-C11-O12-C13 -119°; C11-O12-C13-C14 16°	0.28
3	C1-C2-C3-S4 3°; N5-C6-O7-C8 -122°; C6-O7-C8-C9 -175°; C6-C11-O12-C13 53°; C11-O12-C13-C14 -148°	0.34
4	C1-C2-C3-S4 -162°; N5-C6-O7-C8 -116°; C6-O7-C8-C9 -178°; C6-C11-O12-C13 -117°; C11-O12-C13-C14 -168°	0.53
5	C1-C2-C3-S4 -1°; N5-C6-O7-C8 125°; C6-O7-C8-C9 173°; C6-C11-O12-C13 -54°; C11-O12-C13-C14 -22°	0.71

## NC[C@H](N)C(=O)NCC(N)=O

conformer	shape	relative energy (kcal/mol)
1	H12-N1-C2-C3 165°; N1-C2-C3-N4 -60°; C2-C3-N4-H17 39°; C2-C3-C5-O6 -73°; C3-C5-N7-C8 -180°; hydrogen bond N10-H···O6 2.01 Å	0.00
2	H12-N1-C2-C3 -76°; N1-C2-C3-N4 -60°; C2-C3-N4-H17 155°; C2-C3-C5-O6 -74°; C3-C5-N7-C8 -175°; hydrogen bond N7-H···N4 2.15 Å; hydrogen bond N10-H···O6 2.01 Å	0.06
3	H12-N1-C2-C3 74°; N1-C2-C3-N4 -164°; C2-C3-N4-H17 -168°; C2-C3-C5-O6 135°; C3-C5-N7-C8 -177°; hydrogen bond N7-H···N1 2.00 Å; hydrogen bond N10-H···O6 2.02 Å	1.32
4	H12-N1-C2-C3 165°; N1-C2-C3-N4 -61°; C2-C3-N4-H17 -49°; C2-C3-C5-O6 -39°; C3-C5-N7-C8 179°; hydrogen bond N10-H···O6 2.01 Å	1.73
5	H12-N1-C2-C3 172°; N1-C2-C3-N4 -166°; C2-C3-N4-H17 -55°; C2-C3-C5-O6 -21°; C3-C5-N7-C8 -163°; hydrogen bond N1-H···O6 2.22 Å; hydrogen bond N7-H···N4 2.14 Å	3.63

## CC(C)[C@H]1C(=O)NC(=O)[C@H]1[N+](=O)[O-]

conformer	shape	relative energy (kcal/mol)
1	C1-C2-C4-C5 63°; C8-C10-N11-O12 -119°	0.00
2	C1-C2-C4-C5 -42°; C8-C10-N11-O12 -153°	1.11
3	C1-C2-C4-C5 -61°; C8-C10-N11-O12 -143°	1.12
4	C1-C2-C4-C5 178°; C8-C10-N11-O12 37°	2.94